Effects of one substituent (calculated, gas phase, 298.15 K, from a machine-learned potential, ±2 kJ/mol)

Bond dissociation enthalpy:

| substituent | molecule | product | bond dissociation enthalpy (kJ/mol) |
| --- | --- | --- | --- |
| methyl | CC(NC(=O)c1ccccc1)S(C)(=O)=O | CC(NC(=O)c1[c]cccc1)S(C)(=O)=O + [H] | 464 |
| fluoro | CS(=O)(=O)C(F)NC(=O)c1ccccc1 | CS(=O)(=O)C(F)NC(=O)c1[c]cccc1 + [H] | 466 |
| bromo | CS(=O)(=O)C(Br)NC(=O)c1ccccc1 | CS(=O)(=O)C(Br)NC(=O)c1[c]cccc1 + [H] | 466 |
| carbamoyl | CS(=O)(=O)C(NC(=O)c1ccccc1)C(N)=O | CS(=O)(=O)C(NC(=O)c1[c]cccc1)C(N)=O + [H] | 467 |
| cyano | CS(=O)(=O)C(C#N)NC(=O)c1ccccc1 | CS(=O)(=O)C(C#N)NC(=O)c1[c]cccc1 + [H] | 468 |
| ethyl | CCC(NC(=O)c1ccccc1)S(C)(=O)=O | CCC(NC(=O)c1[c]cccc1)S(C)(=O)=O + [H] | 470 |
| carboxy | CS(=O)(=O)C(NC(=O)c1ccccc1)C(=O)O | CS(=O)(=O)C(NC(=O)c1[c]cccc1)C(=O)O + [H] | 474 |
| methoxycarbonyl | COC(=O)C(NC(=O)c1ccccc1)S(C)(=O)=O | COC(=O)C(NC(=O)c1[c]cccc1)S(C)(=O)=O + [H] | 475 |

| substituent | molecule | product | bond dissociation enthalpy (kJ/mol) |
| --- | --- | --- | --- |
| methylthio | CSc1cccc(NCBr)c1 | CSc1[c]c(NCBr)ccc1 + [H] | 467 |
| cyclopropyl | BrCNc1cccc(C2CC2)c1 | BrCNc1[c]c(C2CC2)ccc1 + [H] | 468 |
| acetyl | CC(=O)c1cccc(NCBr)c1 | CC(=O)c1[c]c(NCBr)ccc1 + [H] | 469 |
| phenyl | BrCNc1cccc(-c2ccccc2)c1 | BrCNc1[c]c(-c2ccccc2)ccc1 + [H] | 471 |
| methoxy | COc1cccc(NCBr)c1 | COc1[c]c(NCBr)ccc1 + [H] | 472 |
| formyl | O=Cc1cccc(NCBr)c1 | O=Cc1[c]c(NCBr)ccc1 + [H] | 477 |
| ethynyl | C#Cc1cccc(NCBr)c1 | C#Cc1[c]c(NCBr)ccc1 + [H] | 478 |
| chloro | Clc1cccc(NCBr)c1 | Clc1[c]c(NCBr)ccc1 + [H] | 480 |

Deprotonation enthalpy:

| substituent | molecule | product | deprotonation enthalpy (kJ/mol) |
| --- | --- | --- | --- |
| cyanomethyl | N#CCC(N)CC=O | N#CCC([NH-])CC=O | 1562 |
| hydroxy | NC(O)CC=O | [NH-]C(O)CC=O | 1568 |
| 4-fluorophenyl | NC(CC=O)c1ccc(F)cc1 | [NH-]C(CC=O)c1ccc(F)cc1 | 1581 |
| phenyl | NC(CC=O)c1ccccc1 | [NH-]C(CC=O)c1ccccc1 | 1588 |
| allyl | C=CCC(N)CC=O | C=CCC([NH-])CC=O | 1599 |
| H | NCCC=O | [NH-]CCC=O | 1622 |